Computed proton affinities (gas phase, 298.15 K, ±0.5 kcal/mol):

COC(=O)C1CC(C(C)C)CO1

ion formed	atom	proton affinity (kcal/mol)
COC(=[OH+])C1CC(C(C)C)CO1	O	209.4
COC(=O)C1CC(C(C)C)C[OH+]1	O	206.7
C[OH+]C(=O)C1CC(C(C)C)CO1	O	192.0

C=C(C)C1CC(=O)OC1=O

ion formed	atom	proton affinity (kcal/mol)
C=C(C)C1CC(=[OH+])OC1=O	O	192.1
C=C(C)C1CC(=O)OC1=[OH+]	O	192.1

Cc1ccc(C(O)C(O)CCN)cc1

ion formed	atom	proton affinity (kcal/mol)
Cc1ccc(C(O)C(O)CC[NH3+])cc1	N	232.1

COC(=O)N1CC(SC)CC1=O

ion formed	atom	proton affinity (kcal/mol)
COC(=O)N1CC(SC)CC1=[OH+]	O	217.9
COC(=[OH+])N1CC(SC)CC1=O	O	216.0
COC(=O)N1CC([SH+]C)CC1=O	S	195.2

CC(=O)C1COC1=O

ion formed	atom	proton affinity (kcal/mol)
CC(=O)C1COC1=[OH+]	O	188.5
CC(=[OH+])C1COC1=O	O	187.8

CS(=O)(=O)c1ccncc1Br

ion formed	atom	proton affinity (kcal/mol)
CS(=O)(=O)c1cc[nH+]cc1Br	N	211.1
CS(=O)(=[OH+])c1ccncc1Br	O	190.1

CN(C)c1ccc2cc(C3CC3)oc2c1

ion formed	atom	proton affinity (kcal/mol)
C[NH+](C)c1ccc2cc(C3CC3)oc2c1	N	229.4

CCc1ccc2cc(C=O)oc2c1

ion formed	atom	proton affinity (kcal/mol)
CCc1ccc2cc(C=[OH+])oc2c1	O	209.8

c1cnc2c(n1)CCN2

ion formed	atom	proton affinity (kcal/mol)
c1c[nH+]c2c(n1)CCN2	N	222.5
c1c[nH+]c2c(n1)NCC2	N	220.9
c1cnc2c(n1)CC[NH2+]2	N	209.2

N#Cc1cnn[nH]1

ion formed	atom	proton affinity (kcal/mol)
N#Cc1c[nH+]n[nH]1	N	199.4
N#Cc1cn[nH+][nH]1	N	186.6
[NH+]#Cc1cnn[nH]1	N	177.5

COc1cc(-c2ccccc2)ccc1S(C)(=O)=O

ion formed	atom	proton affinity (kcal/mol)
COc1cc(-c2ccccc2)ccc1S(C)(=O)=[OH+]	O	208.1